Calculated vibrations (gas phase, harmonic)

CO[C@@H]1CC[C@@H](C(F)F)C[C@H]1CCC(C)C, C13H24F2O:

Harmonic vibrations (cm^-1): 24, 48, 50, 60, 71, 87, 121, 143, 170, 195, 210, 233, 241, 260, 278, 290, 309, 365, 375, 400, 420, 440, 444, 471, 500, 516, 572, 581, 616, 760, 802, 843, 861, 917, 928, 933, 946, 953, 978, 1005, 1014, 1022, 1060, 1083, 1091, 1103, 1122, 1123, 1130, 1152, 1157, 1183, 1185, 1187, 1192, 1204, 1226, 1231, 1259, 1276, 1290, 1307, 1316, 1332, 1340, 1350, 1360, 1372, 1382, 1386, 1390, 1398, 1400, 1405, 1406, 1420, 1424, 1447, 1481, 1488, 1492, 1493, 1497, 1502, 1503, 1506, 1508, 1512, 1519, 1522, 2941, 2996, 2999, 3005, 3012, 3014, 3018, 3024, 3026, 3030, 3035, 3038, 3054, 3060, 3077, 3091, 3095, 3099, 3100, 3101, 3101, 3107, 3114, 3135
Zero-point energy: 942 kJ/mol
Entropy at 298.15 K (vibrations below 60 cm^-1 counted as 60): 568.1 J/(mol K)
Rotational constants (GHz): 0.517, 0.346, 0.224

CO[C@@H]1CC[C@H](C(F)F)C[C@H]1CCC(C)C, C13H24F2O:

Harmonic vibrations (cm^-1): 24, 34, 38, 57, 79, 93, 115, 156, 165, 186, 206, 226, 238, 242, 262, 270, 294, 363, 375, 406, 410, 423, 463, 489, 523, 548, 566, 673, 722, 778, 812, 834, 868, 875, 910, 930, 934, 958, 971, 977, 984, 1012, 1023, 1064, 1083, 1086, 1106, 1120, 1130, 1149, 1161, 1179, 1183, 1189, 1196, 1205, 1224, 1236, 1243, 1276, 1307, 1311, 1324, 1330, 1336, 1364, 1369, 1376, 1379, 1388, 1394, 1398, 1403, 1407, 1414, 1422, 1429, 1431, 1480, 1484, 1487, 1494, 1496, 1501, 1502, 1505, 1510, 1512, 1518, 1518, 2973, 2998, 3005, 3008, 3014, 3023, 3024, 3027, 3027, 3036, 3046, 3050, 3058, 3063, 3080, 3082, 3091, 3096, 3101, 3102, 3109, 3110, 3114, 3136
Zero-point energy: 942 kJ/mol
Entropy at 298.15 K (vibrations below 60 cm^-1 counted as 60): 567.2 J/(mol K)
Rotational constants (GHz): 0.543, 0.329, 0.243

C#CC/C(=N/CC(=O)OC)OC, C8H11NO3:

Harmonic vibrations (cm^-1): 30, 41, 66, 97, 129, 134, 158, 165, 199, 248, 259, 305, 330, 352, 371, 418, 533, 574, 621, 651, 660, 688, 767, 810, 910, 939, 964, 1019, 1031, 1102, 1132, 1182, 1186, 1188, 1215, 1232, 1237, 1269, 1304, 1347, 1386, 1468, 1478, 1480, 1484, 1497, 1509, 1513, 1518, 1739, 1802, 2180, 3044, 3051, 3056, 3065, 3116, 3126, 3132, 3146, 3164, 3179, 3463
Zero-point energy: 481 kJ/mol
Entropy at 298.15 K (vibrations below 60 cm^-1 counted as 60): 482.1 J/(mol K)
Rotational constants (GHz): 2.519, 0.453, 0.422

C=C (ethylene), C2H4:

Harmonic vibrations (cm^-1): 828, 958, 965, 1053, 1252, 1371, 1480, 1673, 3146, 3160, 3228, 3254
Zero-point energy: 134 kJ/mol
Entropy at 298.15 K (vibrations below 60 cm^-1 counted as 60): 219.0 J/(mol K)
Rotational constants (GHz): 147.470, 30.250, 25.101